Computed enthalpies of homolysis (isolated molecules, 298.15 K, machine-learned potential, ±2 kJ/mol):

C=CCOC=CF

| bond | radicals formed | enthalpy of homolysis (kJ/mol) |
| --- | --- | --- |
| C-F | [CH]=COCC=C + fluorine atom, [F] | 500.9 |
| C-H | C=CCOC=[C]F + hydrogen atom, [H] | 475.6 |
| C-H | [CH]=CCOC=CF + hydrogen atom, [H] | 467.6 |
| C-H | C=CCO[C]=CF + hydrogen atom, [H] | 459.4 |
| C-H | C=[C]COC=CF + hydrogen atom, [H] | 455.5 |
| C-O | C=CC[O] + [CH]=CF | 414.3 |
| C-C | vinyl radical, [CH]=C + [CH2]OC=CF | 409.7 |
| C-H | C=C[CH]OC=CF + hydrogen atom, [H] | 341.7 |
| C-O | allyl radical, [CH2]C=C + [O]C=CF | 186.8 |

CSCOC(=O)C(O)C=O

| bond | radicals formed | enthalpy of homolysis (kJ/mol) |
| --- | --- | --- |
| O-H | CSCOC(=O)C([O])C=O + hydrogen atom, [H] | 459.2 |
| C-O | CSC[O] + O=[C]C(O)C=O | 405.8 |
| C-H | [CH2]SCOC(=O)C(O)C=O + hydrogen atom, [H] | 398.7 |
| C-H | CS[CH]OC(=O)C(O)C=O + hydrogen atom, [H] | 397.1 |
| C-H | CSCOC(=O)C(O)[C]=O + hydrogen atom, [H] | 381.2 |
| C-O | CSCOC(=O)[CH]C=O + hydroxyl radical, [OH] | 360.2 |
| C-O | [CH2]SC + [O]C(=O)C(O)C=O | 348.0 |
| C-H | CSCOC(=O)[C](O)C=O + hydrogen atom, [H] | 318.0 |
| C-S | methyl radical, [CH3] + O=CC(O)C(=O)OC[S] | 310.5 |
| C-S | C[S] + [CH2]OC(=O)C(O)C=O | 305.7 |
| C-C | CSCO[C]=O + O=C[CH]O | 293.2 |
| C-C | CSCOC(=O)[CH]O + formyl radical, [CH]=O | 277.0 |